Geometry and vibrations (computed, gas phase, Å, at the energy minimum):

**FC(F)(F)[C@@H]1C[C@@H]2CCCN[C@@H]2S1, C8H12F3NS**

Harmonic vibrations (cm^-1): 40, 64, 120, 176, 195, 246, 274, 284, 336, 360, 369, 400, 474, 512, 541, 547, 588, 647, 675, 748, 776, 799, 842, 882, 886, 902, 942, 951, 1006, 1029, 1062, 1080, 1094, 1138, 1149, 1159, 1179, 1195, 1212, 1238, 1255, 1277, 1301, 1314, 1317, 1331, 1361, 1373, 1381, 1397, 1403, 1412, 1475, 1489, 1490, 1496, 1510, 2934, 2973, 3026, 3046, 3048, 3073, 3075, 3086, 3094, 3098, 3132, 3547
Zero-point energy: 5.507 eV
Entropy at 298.15 K (vibrations below 60 cm^-1 counted as 60): 440.6 J/(mol K)
Rotational constants (GHz): 1.329, 0.474, 0.443

25
C8H12F3NS
C 1.043 0.568 1.826
F -0.152 -1.195 2.883
H 1.613 1.440 2.143
H -1.325 -2.329 -1.857
H -0.192 1.216 -2.556
S 2.155 -0.509 0.858
C -0.708 -1.432 -1.825
F 1.611 -0.453 3.873
H -0.934 0.251 1.042
H -0.128 -1.389 -2.761
H -0.490 1.958 1.176
C 1.121 -0.427 -0.623
N 0.151 -1.507 -0.647
F -0.180 0.747 3.812
C 0.578 -0.103 3.098
H 1.797 -0.438 -1.488
C -1.571 -0.187 -1.709
H 0.624 -2.398 -0.584
C -0.123 0.966 0.916
H 1.133 1.701 -0.653
H -2.223 -0.098 -2.579
C 0.390 0.911 -0.520
H -1.291 1.941 -1.398
H -2.209 -0.288 -0.830
C -0.688 1.053 -1.596

**FC(F)(F)[C@@H]1C[C@@H]2CCCS[C@H]2N1, C8H12F3NS**

Harmonic vibrations (cm^-1): 41, 63, 104, 157, 211, 249, 273, 291, 304, 331, 371, 413, 445, 493, 529, 557, 590, 637, 675, 688, 774, 811, 842, 857, 887, 896, 948, 970, 995, 1054, 1069, 1091, 1102, 1126, 1148, 1169, 1178, 1200, 1210, 1223, 1264, 1293, 1304, 1310, 1316, 1328, 1342, 1352, 1372, 1383, 1402, 1415, 1464, 1470, 1484, 1497, 1506, 2956, 3018, 3034, 3037, 3042, 3063, 3065, 3074, 3084, 3111, 3129, 3558
Zero-point energy: 5.495 eV
Entropy at 298.15 K (vibrations below 60 cm^-1 counted as 60): 444.6 J/(mol K)
Rotational constants (GHz): 1.542, 0.408, 0.361

25
C8H12F3NS
C -0.065 -0.194 -0.760
S -1.406 -1.809 1.029
H 2.915 -0.747 -0.200
C -1.307 0.532 -1.239
H -1.205 0.808 -2.290
F 3.528 0.208 2.109
F 1.962 1.649 1.793
H -3.658 -1.402 0.477
H -2.475 -1.221 -1.689
C -2.763 -0.788 0.390
H -2.889 0.076 1.047
C -2.553 -0.338 -1.053
H 1.101 1.606 -0.522
C 1.259 0.565 -0.807
H -0.426 0.338 1.290
C 2.820 0.836 1.160
H 1.729 0.552 -1.787
C 2.120 -0.153 0.254
H -1.419 1.463 -0.674
H 0.041 -1.136 -1.305
N 1.196 -1.022 0.991
F 3.669 1.607 0.472
C -0.147 -0.555 0.713
H -3.436 0.218 -1.374
H 1.410 -1.091 1.976

**FC(F)(F)[C@@H]1C[C@H]2CCCS[C@@H]2N1, C8H12F3NS**

Harmonic vibrations (cm^-1): 46, 66, 103, 158, 215, 249, 274, 292, 305, 331, 372, 411, 446, 492, 528, 559, 587, 635, 670, 688, 782, 819, 841, 858, 886, 894, 952, 981, 991, 1048, 1053, 1080, 1103, 1125, 1147, 1157, 1174, 1193, 1212, 1226, 1260, 1282, 1300, 1308, 1324, 1327, 1350, 1354, 1376, 1383, 1415, 1429, 1453, 1469, 1485, 1497, 1504, 2936, 3015, 3034, 3035, 3047, 3053, 3065, 3075, 3085, 3111, 3123, 3583
Zero-point energy: 5.494 eV
Entropy at 298.15 K (vibrations below 60 cm^-1 counted as 60): 444.0 J/(mol K)
Rotational constants (GHz): 1.533, 0.413, 0.366

25
C8H12F3NS
F -1.075 2.970 0.404
H -2.029 -1.649 -0.331
C -0.669 -2.358 1.188
C -0.623 0.695 -1.281
H 1.412 -2.811 0.797
H -0.990 0.328 0.803
H -1.627 1.085 -1.436
C -0.492 -0.171 -0.031
H -0.450 -2.109 -0.947
H 0.966 2.044 -1.955
H -1.250 -1.912 1.997
H 1.531 -0.713 -0.496
C -0.248 3.116 -0.633
C 1.001 -0.075 0.228
C 0.410 1.814 -1.043
N 1.271 1.336 0.041
H -0.991 -3.397 1.091
H 2.246 1.541 -0.110
F -0.970 3.614 -1.650
C -0.960 -1.611 -0.116
C 0.806 -2.340 1.574
H 0.971 -2.889 2.500
S 1.446 -0.668 1.874
H -0.343 0.123 -2.166
F 0.658 4.039 -0.301

**FC(F)(F)[C@@H]1C[C@@H]2CCS[C@@H]2C1, C8H11F3S**

Harmonic vibrations (cm^-1): 43, 72, 80, 150, 212, 277, 284, 318, 390, 434, 448, 480, 536, 582, 591, 650, 683, 707, 734, 848, 855, 885, 921, 947, 959, 963, 1019, 1035, 1064, 1083, 1098, 1134, 1159, 1175, 1206, 1211, 1227, 1259, 1278, 1294, 1304, 1310, 1329, 1332, 1343, 1358, 1373, 1434, 1483, 1493, 1496, 1515, 3043, 3046, 3052, 3058, 3066, 3067, 3092, 3100, 3119, 3127, 3129
Zero-point energy: 5.019 eV
Entropy at 298.15 K (vibrations below 60 cm^-1 counted as 60): 428.9 J/(mol K)
Rotational constants (GHz): 1.773, 0.467, 0.431

23
C8H11F3S
C 0.177 -1.342 -0.697
C 0.360 0.279 1.041
H 1.622 1.434 -0.268
H 1.316 -0.047 -2.020
C 0.426 0.005 -1.397
H -0.643 2.697 0.461
H 0.904 0.695 1.887
H -0.897 -1.512 -0.601
H 1.871 -1.213 0.646
F 0.702 -3.410 1.328
C 0.341 -2.173 1.696
C 0.782 -1.146 0.692
C -0.387 2.207 -0.480
F 0.884 -1.947 2.901
S -0.936 0.559 -2.465
H -2.257 2.361 -1.612
C -1.613 1.611 -1.157
H 0.051 2.953 -1.144
H -2.209 1.016 -0.465
F -0.988 -2.186 1.863
H -0.704 0.281 1.290
H 0.602 -2.182 -1.241
C 0.598 1.059 -0.258

**FC(F)(F)[C@@H]1C[C@@H]2CCS[C@H]2C1, C8H11F3S**

Harmonic vibrations (cm^-1): 48, 69, 103, 146, 215, 250, 277, 311, 330, 441, 468, 484, 527, 547, 587, 638, 656, 691, 792, 804, 839, 908, 930, 960, 967, 974, 1017, 1062, 1072, 1107, 1125, 1135, 1164, 1176, 1201, 1208, 1225, 1276, 1283, 1295, 1302, 1306, 1315, 1331, 1355, 1369, 1416, 1422, 1492, 1501, 1508, 1509, 3002, 3035, 3047, 3061, 3073, 3073, 3095, 3101, 3126, 3131, 3132
Zero-point energy: 5.022 eV
Entropy at 298.15 K (vibrations below 60 cm^-1 counted as 60): 429.4 J/(mol K)
Rotational constants (GHz): 1.917, 0.454, 0.408

23
C8H11F3S
H -0.263 2.439 0.574
S -0.923 0.905 -2.379
H 0.019 -1.706 1.538
H -0.083 -0.928 -3.740
H 1.402 -0.863 0.844
H -1.616 -1.331 -2.961
H -1.425 -0.904 -0.291
C -0.636 1.422 0.473
H -0.128 -2.593 -1.588
C 0.980 1.125 2.407
C 0.103 -1.530 -1.636
C -0.345 -0.757 -0.415
H -1.725 1.458 0.472
C -0.643 -0.870 -2.810
F 2.018 1.470 1.630
H -0.931 0.310 2.338
C 0.317 -0.840 0.952
F 0.573 2.238 3.030
H 0.937 0.885 -0.873
H 1.182 -1.421 -1.764
F 1.454 0.297 3.347
C -0.134 0.491 1.619
C -0.136 0.703 -0.767

**FC(F)(F)[C@@H]1C[C@H]2CCS[C@@H]2C1, C8H11F3S**

Harmonic vibrations (cm^-1): 47, 69, 103, 143, 232, 249, 274, 305, 332, 438, 466, 487, 523, 553, 586, 641, 657, 691, 779, 814, 839, 905, 929, 958, 966, 976, 1021, 1059, 1089, 1098, 1111, 1135, 1162, 1190, 1206, 1210, 1217, 1269, 1285, 1294, 1302, 1306, 1316, 1333, 1355, 1369, 1414, 1420, 1492, 1501, 1507, 1509, 3010, 3023, 3045, 3062, 3071, 3074, 3095, 3101, 3122, 3132, 3137
Zero-point energy: 5.022 eV
Entropy at 298.15 K (vibrations below 60 cm^-1 counted as 60): 429.2 J/(mol K)
Rotational constants (GHz): 1.874, 0.458, 0.414

23
C8H11F3S
H -0.583 1.925 -0.546
C -0.904 0.903 -0.345
H -1.001 1.632 1.722
F -2.514 -1.131 0.935
C 2.170 -0.986 -1.781
H 1.880 -1.955 -2.180
F -3.368 0.816 1.275
H 1.468 1.057 -2.024
C 1.128 -0.013 0.427
H -1.854 0.747 -0.853
H -0.256 -1.094 -0.745
C 0.176 -0.088 -0.752
S 2.442 -1.186 0.036
C -2.321 0.034 1.572
H 1.555 0.994 0.467
C 0.196 -0.201 1.610
C -1.017 0.680 1.193
H 0.613 0.106 2.565
H 0.519 -0.139 -2.914
C 1.049 0.050 -1.980
H 3.102 -0.681 -2.250
H -0.097 -1.248 1.683
F -2.381 -0.223 2.886